**Reaction enthalpies from bond strengths, calculated (gas phase, 298.15 K, bond dissociation enthalpies in kJ/mol, ±2 kJ/mol)**

CC#CCOCOC + F -> COCF + CC#CCO: ΔH 16.9 kJ/mol
  broken: C-O in CC#CCOCOC 375.0, F-H in F 570.3
  formed: C-F in COCF 485.1, O-H in CC#CCO 443.3